Calculated heats of reaction (gas phase, 298.15 K, ±3 kJ/mol):

reaction: type | reaction enthalpy (kJ/mol) | ΔG (kJ/mol)
- C1CC2COCCC2N1 + chlorine, ClCl -> ClC1OCCC2NCCC21 + hydrogen chloride, Cl: chlorination of a saturated carbon | -138.9 | -136.2
- C1CC2COCCC2N1 + chlorine, ClCl -> ClC1CC2COCCC2N1 + hydrogen chloride, Cl: chlorination of a saturated carbon | -153.0 | -150.4